Geometry, calculated (isolated molecules, Å, at the energy minimum):

CC(=O)C[C@@H](CCl)c1ccccc1, C11H13ClO:

Rotational constants (GHz): 1.096, 0.415, 0.369

26
CC(=O)C[C@@H](CCl)c1ccccc1
C 0.2887 2.9987 -2.6168
O 0.4505 0.7030 -3.2245
C 0.2574 -0.3760 -0.6443
H -0.5991 0.0691 3.9422
C 0.2872 1.5182 -2.3423
C 1.7119 -0.8085 -0.8160
C -0.3141 -0.8275 0.6791
H -0.9563 1.4061 -0.6389
H -0.5539 3.4825 -2.1238
C -1.4924 -2.5198 1.9553
H 1.1995 3.4338 -2.2026
C -0.7073 -0.5306 3.0493
H -0.2739 -0.9117 -1.4360
H 1.8256 -1.8629 -0.5819
H 0.3252 0.8812 1.8172
H 0.2560 3.1790 -3.6866
C -0.1876 -0.0697 1.8440
H -1.7681 -2.1099 4.0456
C -1.3615 -1.7556 3.1092
H -1.0827 -2.6514 -0.1450
H 2.0512 -0.6157 -1.8282
Cl 2.8337 0.0679 0.2734
C -0.9714 -2.0562 0.7529
C 0.0644 1.1123 -0.9006
H 0.7207 1.7155 -0.2698
H -2.0037 -3.4716 1.9890

CC(=O)C[C@@H](c1ccccc1)C(C)C, C13H18O:

Rotational constants (GHz): 0.775, 0.623, 0.424

32
CC(=O)C[C@@H](c1ccccc1)C(C)C
C 0.8308 -0.0868 0.2126
C 0.7608 -1.2833 -1.9855
C -0.4940 0.5650 -0.1183
C 0.9106 -1.4552 -0.4846
H 2.4645 -1.8702 1.7459
C -1.6927 0.0670 0.3991
H -0.4546 -1.6694 -3.7015
H -1.3510 -1.3891 -2.1821
H -0.5314 -2.9234 -2.4326
C -0.4707 -1.8527 -2.6319
H 3.2339 -0.2969 1.5252
C 1.0842 -0.1730 1.7265
H 0.2938 -0.7858 2.1723
H 1.1851 1.1604 3.4290
H -3.8273 0.2481 0.4729
H -1.7869 3.0686 -2.0183
O 1.6047 -0.6842 -2.6170
H 1.6220 0.5329 -0.2202
H -1.6779 -0.7777 1.0761
H 0.1420 -2.1222 -0.0893
C 2.4277 -0.8233 2.0406
H -3.8975 2.1770 -1.0783
C -0.5488 1.6491 -0.9921
H 0.3712 2.0349 -1.4116
H 2.6297 -0.7753 3.1102
C -1.7663 2.2286 -1.3383
H 1.8871 -1.9063 -0.3112
C -2.9101 0.6439 0.0590
H 1.8128 1.8496 1.9322
C -2.9509 1.7282 -0.8127
H 0.0712 1.7045 2.1718
C 1.0279 1.2170 2.3520

CC(=O)C[C@@H](c1ccccc1)[C@@H]1CO1, C12H14O2:

Rotational constants (GHz): 0.747, 0.584, 0.401

28
CC(=O)C[C@@H](c1ccccc1)[C@@H]1CO1
C 3.0041 -1.7076 1.1802
O 1.0207 1.2679 -2.9815
H 3.1868 -2.7636 1.3511
H -0.9041 0.4718 -3.4183
H 3.9005 -1.2236 0.7936
H 0.0715 -0.7613 -1.5950
C -2.8054 -0.7879 1.1252
C 1.8503 -1.5272 0.2301
C -1.8040 -0.8373 0.1616
H -0.0512 1.9106 1.0761
C -0.8223 1.1502 1.0791
C -2.8185 0.2336 2.0678
O 1.1211 -2.4440 -0.0769
H -3.5953 0.2718 2.8182
H 0.3783 2.2718 -1.2373
H 2.7564 -1.2244 2.1265
C -0.8039 0.1324 0.1230
C 1.6601 -0.1333 -0.3321
H -1.8229 1.9998 2.7743
H -3.5709 -1.5509 1.1437
C 0.2748 0.0812 -0.9332
H -1.7830 -1.6446 -0.5581
H -0.7748 2.3057 -3.4621
C 0.2630 1.3336 -1.7720
H 2.4210 0.0030 -1.1075
H 1.8779 0.6012 0.4470
C -0.4079 1.3678 -3.0669
C -1.8225 1.2034 2.0432

CC(=O)C[C@@H](c1ccccc1)N(C)C, C12H17NO:

Rotational constants (GHz): 0.805, 0.641, 0.436

31
CC(=O)C[C@@H](c1ccccc1)N(C)C
H -0.6221 3.1331 -1.9049
C 1.4555 -1.5157 1.8933
H -3.0814 -2.1494 -1.3828
H -1.0108 1.4337 -2.1266
C 0.5834 -0.9408 -1.3052
H 1.3775 0.8466 3.2180
H 0.9830 1.8251 -0.3774
H -0.5234 0.1967 1.7064
H 0.7911 -1.9271 -3.1966
C -2.0546 -1.8123 -1.3658
N 1.5326 -0.1663 1.3478
H 2.2955 1.6994 1.9567
H 1.0850 -2.2068 1.1404
C -0.2690 -0.6274 -0.2452
C 0.2106 0.2570 0.8859
H -2.2554 -0.8235 0.5322
O -2.0835 2.1979 0.6566
H 0.4533 2.3883 1.2232
C -1.1518 2.1027 -0.1135
C -1.3006 2.3391 -1.5898
C 0.2243 1.7149 0.3987
H -2.3259 2.6055 -1.8272
C -1.5882 -1.0704 -0.2835
H 2.9958 0.2958 2.7476
C -1.2017 -2.1201 -2.4184
H 0.7901 -1.5668 2.7687
H 1.6124 -0.6096 -1.2652
H 2.4499 -1.8361 2.1980
C 2.0680 0.7206 2.3695
C 0.1208 -1.6845 -2.3836
H -1.5604 -2.6997 -3.2572

CC(=O)C[C@@H](c1ccccc1)[N+](=O)[O-], C10H11NO3:

Rotational constants (GHz): 1.335, 0.414, 0.391

25
CC(=O)C[C@@H](c1ccccc1)[N+](=O)[O-]
H 3.9993 -0.5788 1.7905
O -1.9487 1.5893 0.3413
C 0.9359 0.2166 0.5768
O -1.2886 1.1526 2.3594
C 1.9134 -0.4458 1.3125
C -3.2923 -1.2432 -1.7978
C 3.6037 1.0029 0.3948
H 0.5393 1.8141 -0.8063
H -2.7291 -1.7336 -2.5919
H -0.6190 -0.9864 1.4359
H 2.8999 2.5075 -0.9667
C -1.0560 -0.7193 -0.6563
C 1.2982 1.2820 -0.2474
O -2.9387 -1.5341 0.5434
H -3.4810 -0.2175 -2.1180
N -1.3286 0.9306 1.1651
H 1.6309 -1.2625 1.9631
H -0.4458 -1.5630 -0.9901
C 3.2458 -0.0579 1.2174
C 2.6270 1.6756 -0.3334
H -4.2347 -1.7535 -1.6291
H 4.6374 1.3094 0.3252
H -0.9812 0.0514 -1.4211
C -2.4893 -1.2023 -0.5302
C -0.4980 -0.2338 0.6628

CC(=O)C[C@@H](c1ccccc1)c1ccc(Cl)cc1, C16H15ClO:

Rotational constants (GHz): 0.446, 0.254, 0.184

33
CC(=O)C[C@@H](c1ccccc1)c1ccc(Cl)cc1
C -1.4410 0.2319 -0.6953
H -5.2866 -0.3301 -0.7169
C 0.1598 -0.5966 1.6674
H 1.7269 2.2177 0.6483
C -4.2174 -0.1737 -0.7109
O 2.5827 1.2192 -1.6319
H -3.7571 -2.1513 -1.4012
H 0.4201 -0.5499 -2.4831
Cl 2.0906 0.2421 5.0562
C -2.3169 1.2513 -0.3133
H 2.5668 2.1187 2.9800
H 3.5075 -1.6190 -1.2308
H -4.3502 1.8579 -0.0238
H 0.9184 -1.4532 -1.0656
C 0.0488 0.4935 -0.6194
H 0.2293 1.5051 -0.9864
H 0.3345 -1.4690 3.6290
H -1.3298 -1.8013 -1.3907
C 2.2910 0.0475 -1.7267
C -3.3586 -1.1942 -1.0948
C -3.6905 1.0548 -0.3209
C 3.3036 -0.9989 -2.1052
C -1.9796 -0.9918 -1.0872
C 1.4128 1.4155 1.3016
C 0.8763 -0.4485 -1.4922
H -0.5348 -1.3500 1.3181
H -1.9105 2.2060 -0.0036
C 1.5022 0.3160 3.4278
C 0.5417 0.4417 0.8165
H 4.2224 -0.5291 -2.4404
C 0.6359 -0.6682 2.9701
H 2.9063 -1.6547 -2.8798
C 1.8953 1.3607 2.6052